Dissociation curves, computed (gas phase, molecules kept rigid in the shapes that they have in contact, zero with the same shapes far apart, ±0.4 kJ/mol)

**CCCCN=O and C#C (acetylene), N···C**

distance (Å),energy (kJ/mol)
3.00,-8
3.20,-13
3.40,-14
3.60,-13
3.80,-12
4.10,-9
4.40,-7
4.90,-5
5.40,-3
6.40,-1
7.40,-1
9.40,0

**N#CC/C=C/S and Br (hydrogen bromide), N···Br**

distance (Å),energy (kJ/mol)
3.09,-10
3.29,-18
3.49,-20
3.69,-19
3.89,-17
4.19,-13
4.49,-10
4.99,-6
5.49,-4
6.49,-2
7.49,-1
9.49,-1

**C[SiH2]CCO and FC(F)F (fluoroform), O···C**

distance (Å),energy (kJ/mol)
2.73,-7
2.93,-17
3.13,-19
3.33,-18
3.53,-16
3.83,-12
4.13,-9
4.63,-6
5.13,-4
6.13,-2
7.13,-1
9.13,0

**Brc1cnc[nH]1 and S (hydrogen sulfide), Br···S**

distance (Å),energy (kJ/mol)
3.65,-13
3.85,-18
4.05,-19
4.25,-18
4.45,-16
4.75,-13
5.05,-10
5.55,-6
6.05,-4
7.05,-1
8.05,-1
10.05,0

**O=C=O (carbon dioxide) and NO (hydroxylamine), C···N**

distance (Å),energy (kJ/mol)
2.45,-4
2.65,-16
2.85,-19
3.05,-17
3.25,-15
3.55,-10
3.85,-7
4.35,-4
4.85,-2
5.85,-1
6.85,0
8.85,0

**FCC[C@@H]1CO1 and c1cnc[nH]1, O···H**

distance (Å),energy (kJ/mol)
1.55,-9
1.75,-26
1.95,-29
2.15,-27
2.35,-24
2.65,-18
2.95,-13
3.45,-8
3.95,-5
4.95,-2
5.95,-1
7.95,-1